Reaction thermochemistry (computed, isolated molecules, 298.15 K, from a machine-learned potential, ±0.03 eV):

reaction	heat of reaction (eV)	Gibbs energy of reaction (eV)	log10 K
CC(=O)ON1CCCCC1 + methane (C) ⇌ ethane (CC) + O=CON1CCCCC1	0.393	0.372	-6.3
O=C(O)CCC(CO)c1ccncc1 + chlorine (ClCl) ⇌ O=C(O)CCC(CO)c1ccncc1Cl + hydrogen chloride (Cl)	-1.164	-1.183	20.0